**Cube of single atoms of Al and O, Al16O2, calculated**

Start (Å):
Al (1.77, 0.07, 0.06); Al (3.82, -0.02, -0.01); Al (3.88, 1.69, -0.03); Al (3.86, 3.50, -0.00); Al (2.40, 3.97, -0.04); Al (0.57, 3.82, -0.08); Al (-0.09, 2.62, -0.04); Al (-0.09, -0.06, 2.80); Al (2.65, 0.05, 4.07); Al (3.87, 0.64, 3.85); Al (3.90, 2.34, 3.81); Al (3.40, 3.87, 3.83); Al (1.65, 3.84, 3.76); Al (0.11, 3.66, 3.82); Al (-0.05, 1.77, 3.92); O (3.87, -0.05, 1.93); Al (3.89, 3.95, 1.91); O (-0.06, 3.85, 1.99)

Relaxed: Al16O2
Energy released: 9468 kJ/mol, ±2%

**Fish of single atoms of Cl, Na and O, Na5Cl5O5**

Start (Å):
O 6.41 -0.05 0.07
Na 4.33 0.95 0.08
Cl 2.44 2.07 0.01
O 0.38 3.00 0.03
Na -1.34 1.83 -0.08
Cl -3.07 0.48 -0.08
O -4.75 -1.04 0.03
Na -6.32 -2.25 -0.03
Cl -6.35 0.02 -0.06
O -6.34 2.19 0.01
Na -4.82 0.89 -0.08
Cl -1.43 -2.00 -0.06
O 0.37 -3.06 0.01
Na 2.39 -2.02 0.09
Cl 4.37 -0.97 0.00

Relaxed: Na5Cl5O5
Energy released: 1764 kJ/mol, ±2%

Relaxed positions (Å):
O 5.50 -2.29 0.64
Na 3.89 -0.66 0.07
Cl 2.42 0.37 -2.12
O 1.88 0.12 -0.53
Na -0.16 1.06 -0.59
Cl -2.25 2.40 0.14
O -5.02 0.61 1.26
Na -3.11 -0.15 0.52
Cl -6.59 0.49 0.82
O -7.01 2.69 0.13
Na -4.73 2.76 0.73
Cl -1.47 -1.35 -1.69
O -1.11 -1.01 -0.06
Na 0.92 -1.99 -0.16
Cl 3.11 -3.00 0.79

Heated to 2200 K, 1.5 ps at each temperature: Na3Cl3O, Na2Cl2O, O2 and O

**Spring of single atoms of Ca, Ca25**

Start (Å):
Ca (3.28, -0.03, 0.01); Ca (2.53, 1.97, 0.42); Ca (0.84, 2.91, 0.83); Ca (-1.10, 3.11, 1.26); Ca (-2.61, 1.72, 1.75); Ca (-3.11, -0.34, 2.15); Ca (-2.30, -2.18, 2.55); Ca (-0.57, -3.17, 2.98); Ca (1.38, -2.88, 3.45); Ca (2.79, -1.44, 3.80); Ca (3.06, 0.51, 4.22); Ca (2.20, 2.33, 4.66); Ca (0.24, 3.10, 5.11); Ca (-1.57, 2.74, 5.67); Ca (-2.85, 1.19, 6.11); Ca (-3.06, -0.86, 6.39); Ca (-1.81, -2.37, 6.79); Ca (-0.11, -3.22, 7.28); Ca (1.85, -2.62, 7.74); Ca (2.97, -0.94, 8.02); Ca (3.00, 1.12, 8.57); Ca (1.72, 2.56, 8.92); Ca (-0.28, 3.10, 9.40); Ca (-2.04, 2.39, 9.90); Ca (-3.16, 0.65, 10.38)

Relaxed: Ca25
Energy released: 2338 kcal/mol, ±2%

Relaxed positions (Å):
Ca (3.02, -1.25, 1.74); Ca (2.83, 2.72, 1.87); Ca (-0.41, 0.93, 2.07); Ca (-0.10, 4.82, 3.34); Ca (-3.51, 2.83, 2.84); Ca (-3.89, -1.06, 2.81); Ca (-2.46, -4.73, 3.89); Ca (-0.56, -2.71, 1.39); Ca (1.51, -3.98, 4.34); Ca (4.84, -2.29, 5.09); Ca (5.64, 1.16, 3.74); Ca (3.14, 3.81, 5.52); Ca (-0.95, 2.24, 5.68); Ca (-3.33, 5.06, 5.82); Ca (-4.41, 1.17, 6.15); Ca (-4.35, -2.63, 6.41); Ca (-1.09, -1.50, 5.01); Ca (-1.05, -4.32, 7.39); Ca (1.92, -1.91, 7.73); Ca (2.22, 0.34, 4.86); Ca (4.83, 0.75, 7.42); Ca (1.34, 1.89, 8.53); Ca (0.16, 5.43, 7.24); Ca (-2.39, 3.15, 8.96); Ca (-1.69, -0.59, 8.51)

**Spring of single atoms of S, S25**

Start (Å):
S 3.27 -0.03 -0.00
S 2.46 1.96 0.46
S 1.00 3.03 0.89
S -1.17 2.99 1.40
S -2.74 1.73 1.78
S -3.20 -0.36 2.24
S -2.47 -2.18 2.65
S -0.70 -3.28 3.06
S 1.38 -2.90 3.56
S 2.86 -1.43 3.95
S 3.24 0.67 4.41
S 2.25 2.35 4.90
S 0.37 3.25 5.32
S -1.70 2.79 5.63
S -2.98 1.27 6.13
S -3.12 -0.88 6.53
S -1.99 -2.41 7.16
S -0.03 -3.39 7.55
S 2.00 -2.57 7.96
S 3.12 -0.86 8.46
S 3.02 1.10 8.87
S 1.83 2.76 9.27
S -0.13 3.26 9.68
S -2.20 2.46 10.08
S -3.25 0.69 10.48

Relaxed: S11, 2 S5 and S4
Energy released: 438 kcal/mol, ±2%

Heated to 2200 K, 1.5 ps at each temperature: 3 S5, 2 S3 and 2 S2

**Star of single atoms of S and Zn, Zn10S11**

Start (Å):
S -0.02 8.63 -0.00
Zn -0.79 6.22 -0.01
S -1.57 3.90 0.02
Zn -2.36 1.60 -0.08
S -3.12 -0.84 -0.02
Zn -3.80 -3.25 0.01
S -4.61 -5.47 0.06
Zn -2.32 -4.95 0.01
S -0.15 -3.51 0.04
Zn 1.72 -2.06 0.02
S 3.80 -0.61 -0.06
Zn 5.83 0.98 0.05
S 7.87 2.45 0.11
Zn 3.80 2.73 -0.01
S 1.30 2.83 -0.03
Zn -3.86 2.65 -0.01
S -6.25 2.64 -0.08
Zn -5.89 0.88 -0.00
S 2.20 -4.91 -0.10
Zn 4.33 -6.48 -0.02
S 3.85 -3.30 -0.06

Relaxed: Zn9S11 and Zn
Energy released: 516 kcal/mol, ±2%

Relaxed positions (Å):
S 1.07 6.91 -2.54
Zn 0.89 6.02 -0.58
S -0.76 6.18 1.07
Zn 0.30 4.10 1.48
S -0.04 0.33 1.41
Zn -1.21 -1.64 0.96
S -2.29 -2.97 2.31
Zn -1.32 -4.75 1.67
S -0.27 -6.55 1.07
Zn 0.57 -3.47 -1.40
S -0.72 -1.75 -1.33
Zn 0.65 0.05 -0.79
S 2.09 1.08 -2.08
Zn 2.25 2.77 -0.82
S 2.34 4.50 0.49
Zn -2.27 4.72 0.52
S -3.29 2.86 0.31
Zn -1.43 2.00 1.08
S -0.23 -6.13 -0.95
Zn 1.98 -8.81 -0.68
S 1.66 -5.31 -1.36

**Tree of single atoms of Br and K, K6Br6**

Start (Å):
Br -0.01 0.03 -0.01
K -0.06 3.18 0.09
Br -0.02 6.54 -0.07
K 0.02 9.74 0.03
Br 0.10 12.88 0.00
K 0.01 16.13 -0.01
Br -6.83 7.04 0.03
K -3.42 5.81 0.00
Br 3.43 5.88 -0.01
K 6.95 6.83 -0.02
Br -4.51 12.74 0.03
K 4.66 12.81 0.11

Relaxed: K6Br6
Energy released: 981 kJ/mol, ±2%